**Calculated bond dissociation enthalpy by substituent (gas phase, 298.15 K, from a machine-learned potential, ±2 kJ/mol)**

substituent: molecule, product, bond dissociation enthalpy (kJ/mol)
- 4-aminophenyl: NCNC(=O)Nc1ccc(N)cc1, NCNC(=O)[N]c1ccc(N)cc1 + [H], 363
- acetoxy: CC(=O)ONC(=O)NCN, CC(=O)O[N]C(=O)NCN + [H], 394
- 2-oxopropyl: CC(=O)CNC(=O)NCN, CC(=O)C[N]C(=O)NCN + [H], 430
- 2-hydroxyethyl: NCNC(=O)NCCO, NCNC(=O)[N]CCO + [H], 430
- cyanomethyl: N#CCNC(=O)NCN, N#CC[N]C(=O)NCN + [H], 431
- carboxymethyl: NCNC(=O)NCC(=O)O, NCNC(=O)[N]CC(=O)O + [H], 435
- fluoromethyl: NCNC(=O)NCF, NCNC(=O)[N]CF + [H], 436
- hydroxymethyl: NCNC(=O)NCO, NCNC(=O)[N]CO + [H], 437
- chloromethyl: NCNC(=O)NCCl, NCNC(=O)[N]CCl + [H], 438
- H: NCNC(N)=O, [NH]C(=O)NCN + [H], 451
- difluoromethyl: NCNC(=O)NC(F)F, NCNC(=O)[N]C(F)F + [H], 455
- trimethylsilyl: C[Si](C)(C)NC(=O)NCN, C[Si](C)(C)[N]C(=O)NCN + [H], 457
- methylsulfonyl: CS(=O)(=O)NC(=O)NCN, CS(=O)(=O)[N]C(=O)NCN + [H], 465
- dihydroxyboryl: NCNC(=O)NB(O)O, NCNC(=O)[N]B(O)O + [H], 486
- carboxy: NCNC(=O)NC(=O)O, NCNC(=O)[N]C(=O)O + [H], 491

- methoxycarbonyl: COC(=O)C(C)NC(=O)c1ccccc1, COC(=O)C(C)NC(=O)c1cc[c]cc1 + [H], 472
- aminomethyl: CC(CN)NC(=O)c1ccccc1, CC(CN)NC(=O)c1cc[c]cc1 + [H], 472
- acetamido: CC(=O)NC(C)NC(=O)c1ccccc1, CC(=O)NC(C)NC(=O)c1cc[c]cc1 + [H], 472
- benzyl: CC(Cc1ccccc1)NC(=O)c1ccccc1, CC(Cc1ccccc1)NC(=O)c1cc[c]cc1 + [H], 472
- phenyl: CC(NC(=O)c1ccccc1)c1ccccc1, CC(NC(=O)c1cc[c]cc1)c1ccccc1 + [H], 472
- cyclopropyl: CC(NC(=O)c1ccccc1)C1CC1, CC(NC(=O)c1cc[c]cc1)C1CC1 + [H], 472
- acetyl: CC(=O)C(C)NC(=O)c1ccccc1, CC(=O)C(C)NC(=O)c1cc[c]cc1 + [H], 472
- tert-butyl: CC(NC(=O)c1ccccc1)C(C)(C)C, CC(NC(=O)c1cc[c]cc1)C(C)(C)C + [H], 472
- isopropyl: CC(C)C(C)NC(=O)c1ccccc1, CC(C)C(C)NC(=O)c1cc[c]cc1 + [H], 472
- ethyl: CCC(C)NC(=O)c1ccccc1, CCC(C)NC(=O)c1cc[c]cc1 + [H], 472
- methyl: CC(C)NC(=O)c1ccccc1, CC(C)NC(=O)c1cc[c]cc1 + [H], 472
- H: CCNC(=O)c1ccccc1, CCNC(=O)c1cc[c]cc1 + [H], 472
- vinyl: C=CC(C)NC(=O)c1ccccc1, C=CC(C)NC(=O)c1cc[c]cc1 + [H], 472
- dimethylamino: CC(NC(=O)c1ccccc1)N(C)C, CC(NC(=O)c1cc[c]cc1)N(C)C + [H], 472
- formyl: CC(C=O)NC(=O)c1ccccc1, CC(C=O)NC(=O)c1cc[c]cc1 + [H], 472
- carboxy: CC(NC(=O)c1ccccc1)C(=O)O, CC(NC(=O)c1cc[c]cc1)C(=O)O + [H], 472
- acetoxy: CC(=O)OC(C)NC(=O)c1ccccc1, CC(=O)OC(C)NC(=O)c1cc[c]cc1 + [H], 472
- amino: CC(N)NC(=O)c1ccccc1, CC(N)NC(=O)c1cc[c]cc1 + [H], 472
- ethynyl: C#CC(C)NC(=O)c1ccccc1, C#CC(C)NC(=O)c1cc[c]cc1 + [H], 472
- trifluoromethyl: CC(NC(=O)c1ccccc1)C(F)(F)F, CC(NC(=O)c1cc[c]cc1)C(F)(F)F + [H], 472
- methoxy: COC(C)NC(=O)c1ccccc1, COC(C)NC(=O)c1cc[c]cc1 + [H], 472
- methylthio: CSC(C)NC(=O)c1ccccc1, CSC(C)NC(=O)c1cc[c]cc1 + [H], 472
- mercapto: CC(S)NC(=O)c1ccccc1, CC(S)NC(=O)c1cc[c]cc1 + [H], 472
- hydroxymethyl: CC(CO)NC(=O)c1ccccc1, CC(CO)NC(=O)c1cc[c]cc1 + [H], 473
- fluoro: CC(F)NC(=O)c1ccccc1, CC(F)NC(=O)c1cc[c]cc1 + [H], 473
- carbamoyl: CC(NC(=O)c1ccccc1)C(N)=O, CC(NC(=O)c1cc[c]cc1)C(N)=O + [H], 473
- chloro: CC(Cl)NC(=O)c1ccccc1, CC(Cl)NC(=O)c1cc[c]cc1 + [H], 473
- bromo: CC(Br)NC(=O)c1ccccc1, CC(Br)NC(=O)c1cc[c]cc1 + [H], 473
- cyano: CC(C#N)NC(=O)c1ccccc1, CC(C#N)NC(=O)c1cc[c]cc1 + [H], 473
- nitro: CC(NC(=O)c1ccccc1)[N+](=O)[O-], CC(NC(=O)c1cc[c]cc1)[N+](=O)[O-] + [H], 473
- methylsulfonyl: CC(NC(=O)c1ccccc1)S(C)(=O)=O, CC(NC(=O)c1cc[c]cc1)S(C)(=O)=O + [H], 473
- hydroxy: CC(O)NC(=O)c1ccccc1, CC(O)NC(=O)c1cc[c]cc1 + [H], 475

- carbamoyl: CCOc1cccc(C(N)=O)c1, CCOc1cc[c]c(C(N)=O)c1 + [H], 468
- dimethylamino: CCOc1cccc(N(C)C)c1, CCOc1cc[c]c(N(C)C)c1 + [H], 469
- tert-butyl: CCOc1cccc(C(C)(C)C)c1, CCOc1cc[c]c(C(C)(C)C)c1 + [H], 470
- acetyl: CCOc1cccc(C(C)=O)c1, CCOc1cc[c]c(C(C)=O)c1 + [H], 472
- isopropyl: CCOc1cccc(C(C)C)c1, CCOc1cc[c]c(C(C)C)c1 + [H], 473
- cyclopropyl: CCOc1cccc(C2CC2)c1, CCOc1cc[c]c(C2CC2)c1 + [H], 474
- methylthio: CCOc1cccc(SC)c1, CCOc1cc[c]c(SC)c1 + [H], 474
- vinyl: C=Cc1cccc(OCC)c1, C=Cc1[c]ccc(OCC)c1 + [H], 474
- methyl: CCOc1cccc(C)c1, CCOc1cc[c]c(C)c1 + [H], 475
- ethyl: CCOc1cccc(CC)c1, CCOc1cc[c]c(CC)c1 + [H], 475
- phenyl: CCOc1cccc(-c2ccccc2)c1, CCOc1cc[c]c(-c2ccccc2)c1 + [H], 475
- aminomethyl: CCOc1cccc(CN)c1, CCOc1cc[c]c(CN)c1 + [H], 475
- methoxy: CCOc1cccc(OC)c1, CCOc1cc[c]c(OC)c1 + [H], 475
- benzyl: CCOc1cccc(Cc2ccccc2)c1, CCOc1cc[c]c(Cc2ccccc2)c1 + [H], 475
- H: CCOc1ccccc1, CCOc1cc[c]cc1 + [H], 476
- hydroxymethyl: CCOc1cccc(CO)c1, CCOc1cc[c]c(CO)c1 + [H], 476
- mercapto: CCOc1cccc(S)c1, CCOc1cc[c]c(S)c1 + [H], 476
- amino: CCOc1cccc(N)c1, CCOc1cc[c]c(N)c1 + [H], 478
- hydroxy: CCOc1cccc(O)c1, CCOc1cc[c]c(O)c1 + [H], 478
- formyl: CCOc1cccc(C=O)c1, CCOc1cc[c]c(C=O)c1 + [H], 479
- methoxycarbonyl: CCOc1cccc(C(=O)OC)c1, CCOc1cc[c]c(C(=O)OC)c1 + [H], 480
- carboxy: CCOc1cccc(C(=O)O)c1, CCOc1cc[c]c(C(=O)O)c1 + [H], 480
- ethynyl: C#Cc1cccc(OCC)c1, C#Cc1[c]ccc(OCC)c1 + [H], 481
- acetoxy: CCOc1cccc(OC(C)=O)c1, CCOc1cc[c]c(OC(C)=O)c1 + [H], 481
- bromo: CCOc1cccc(Br)c1, CCOc1cc[c]c(Br)c1 + [H], 481
- trifluoromethyl: CCOc1cccc(C(F)(F)F)c1, CCOc1cc[c]c(C(F)(F)F)c1 + [H], 482
- methylsulfonyl: CCOc1cccc(S(C)(=O)=O)c1, CCOc1cc[c]c(S(C)(=O)=O)c1 + [H], 483
- chloro: CCOc1cccc(Cl)c1, CCOc1cc[c]c(Cl)c1 + [H], 483
- cyano: CCOc1cccc(C#N)c1, CCOc1cc[c]c(C#N)c1 + [H], 483
- fluoro: CCOc1cccc(F)c1, CCOc1cc[c]c(F)c1 + [H], 486
- nitro: CCOc1cccc([N+](=O)[O-])c1, CCOc1cc[c]c([N+](=O)[O-])c1 + [H], 487